Computed reaction energies (isolated molecules, 298.15 K, from a machine-learned potential, ±0.03 eV)

reaction,type,reaction enthalpy (eV)
COC(=O)CC=Cc1cccc([N+](=O)[O-])c1 + chlorine (ClCl) → O=C(CC=Cc1cccc([N+](=O)[O-])c1)OCCl + hydrogen chloride (Cl),chlorination of a saturated carbon,-1.206
COC(=O)CC=Cc1cccc([N+](=O)[O-])c1 + hydrogen chloride (Cl) → COC(=O)CC(Cl)Cc1cccc([N+](=O)[O-])c1,addition of hydrogen chloride to the C=C bond,-0.617
COC(=O)CC=Cc1cccc([N+](=O)[O-])c1 + hydrogen bromide (Br) → COC(=O)CCC(Br)c1cccc([N+](=O)[O-])c1,addition of hydrogen bromide to the C=C bond,-0.681
COC(=O)CC=Cc1cccc([N+](=O)[O-])c1 + water (O) → COC(=O)CCC(O)c1cccc([N+](=O)[O-])c1,addition of water to the C=C bond,-0.433
CCCOC(=O)C(O)OC(C)=O + water (O) → acetic acid (CC(=O)O) + CCCOC(=O)C(O)O,hydrolysis of the C(=O)-O bond,0.079
CCCOC(=O)C(O)OC(C)=O + chlorine (ClCl) → CC(=O)OC(O)C(=O)OCC(C)Cl + hydrogen chloride (Cl),chlorination of a saturated carbon,-1.315
CCCOC(=O)C(O)OC(C)=O → CCCOC(=O)C(=O)OC(C)=O + hydrogen ([H][H]),loss of hydrogen from the alcohol,0.808
CCCOC(=O)C(O)OC(C)=O + chlorine (ClCl) → CCCOC(=O)C(O)OC(=O)CCl + hydrogen chloride (Cl),chlorination of a saturated carbon,-0.991
Nc1cccc2cc(Br)[nH]c12 + chlorine (ClCl) → Nc1ccc(Cl)c2cc(Br)[nH]c12 + hydrogen chloride (Cl),chlorination of the aromatic ring,-1.287
Nc1cccc2cc(Br)[nH]c12 + chlorine (ClCl) → Nc1cccc2c(Cl)c(Br)[nH]c12 + hydrogen chloride (Cl),chlorination of the aromatic ring,-1.169
Nc1cccc2cc(Br)[nH]c12 + nitric acid (O[N+](=O)[O-]) → Nc1cc([N+](=O)[O-])cc2cc(Br)[nH]c12 + water (O),nitration of the aromatic ring with nitric acid,-1.397
Nc1cccc2cc(Br)[nH]c12 + nitric acid (O[N+](=O)[O-]) → Nc1ccc([N+](=O)[O-])c2cc(Br)[nH]c12 + water (O),nitration of the aromatic ring with nitric acid,-1.404
CC(=O)c1cc2ccc(Br)cc2o1 + nitric acid (O[N+](=O)[O-]) → CC(=O)c1cc2ccc(Br)c([N+](=O)[O-])c2o1 + water (O),nitration of the aromatic ring with nitric acid,-0.846
CC(=O)c1cc2ccc(Br)cc2o1 + hydrogen cyanide (C#N) → CC(O)(C#N)c1cc2ccc(Br)cc2o1,addition of hydrogen cyanide to the carbonyl group,-0.291
CC(=O)c1cc2ccc(Br)cc2o1 + chlorine (ClCl) → O=C(CCl)c1cc2ccc(Br)cc2o1 + hydrogen chloride (Cl),chlorination of a saturated carbon,-1.010
CC(=O)c1cc2ccc(Br)cc2o1 + hydrogen ([H][H]) → CC(O)c1cc2ccc(Br)cc2o1,hydrogenation of the C=O bond,-0.562
C=CC(=S)CCC(C)=O + water (O) → CC(=O)CCC(=S)C(C)O,addition of water to the C=C bond,-0.550
C=CC(=S)CCC(C)=O + methane (C) → C=CC=S + CCCC(C)=O,exchange of groups with methane,0.285
C=CC(=S)CCC(C)=O + hydrogen chloride (Cl) → CC(=O)CCC(=S)C(C)Cl,addition of hydrogen chloride to the C=C bond,-0.633
C=CC(=S)CCC(C)=O + hydrogen bromide (Br) → CC(=O)CCC(=S)C(C)Br,addition of hydrogen bromide to the C=C bond,-0.752
CP(C)CC(=S)Cc1ccccc1 + chlorine (ClCl) → CP(CCl)CC(=S)Cc1ccccc1 + hydrogen chloride (Cl),chlorination of a saturated carbon,-1.148
CP(C)CC(=S)Cc1ccccc1 + nitric acid (O[N+](=O)[O-]) → CP(C)CC(=S)Cc1cccc([N+](=O)[O-])c1 + water (O),nitration of the aromatic ring with nitric acid,-1.316
CP(C)CC(=S)Cc1ccccc1 + chlorine (ClCl) → CP(C)CC(=S)Cc1ccc(Cl)cc1 + hydrogen chloride (Cl),chlorination of the aromatic ring,-1.271
CP(C)CC(=S)Cc1ccccc1 + chlorine (ClCl) → CP(C)C(Cl)C(=S)Cc1ccccc1 + hydrogen chloride (Cl),chlorination of a saturated carbon,-1.138
C[Si](C)(C)C(C[N+](=O)[O-])=NO + methane (C) → CC(=NO)[Si](C)(C)C + nitromethane (C[N+](=O)[O-]),exchange of groups with methane,0.110
C[Si](C)(C)C(C[N+](=O)[O-])=NO + 3 hydrogen ([H][H]) → C[Si](C)(C)C(CN)=NO + 2 water (O),reduction of the nitro group with hydrogen,-4.503
C[Si](C)(C)C(C[N+](=O)[O-])=NO + chlorine (ClCl) → C[Si](C)(CCl)C(C[N+](=O)[O-])=NO + hydrogen chloride (Cl),chlorination of a saturated carbon,-1.122
C[Si](C)(C)C(C[N+](=O)[O-])=NO + methane (C) → CC[N+](=O)[O-] + C[Si](C)(C)C=NO,exchange of groups with methane,0.210
NC(=O)C1CCN(Cl)C(=O)C1 + methane (C) → CC1CCN(Cl)C(=O)C1 + formamide (NC=O),exchange of groups with methane,0.319
NC(=O)C1CCN(Cl)C(=O)C1 + water (O) → ammonia (N) + O=C(O)C1CCN(Cl)C(=O)C1,hydrolysis of the C(=O)-N bond,0.075
NC(=O)C1CCN(Cl)C(=O)C1 + chlorine (ClCl) → NC(=O)C1CCN(Cl)C(=O)C1Cl + hydrogen chloride (Cl),chlorination of a saturated carbon,-1.102
NC(=O)C1CCN(Cl)C(=O)C1 + chlorine (ClCl) → NC(=O)C1CC(=O)N(Cl)C(Cl)C1 + hydrogen chloride (Cl),chlorination of a saturated carbon,-1.357